## Conformers, calculated (isolated molecules, atoms numbered as in the SMILES, hydrogens last, ±0.1 kcal/mol)

### C#CC/C=C\[C@H](OC=C)OC(F)(F)F

conformer	shape	relative energy (kcal/mol)
1	C2-C3-C4-C5 129°; C4-C5-C6-O7 -136°; C5-C6-O7-C8 171°; C6-O7-C8-C9 174°; C5-C6-O10-C11 -104°	0.00
2	C2-C3-C4-C5 -135°; C4-C5-C6-O7 -51°; C5-C6-O7-C8 -53°; C6-O7-C8-C9 164°; C5-C6-O10-C11 -154°	0.02
3	C2-C3-C4-C5 115°; C4-C5-C6-O7 -140°; C5-C6-O7-C8 84°; C6-O7-C8-C9 -7°; C5-C6-O10-C11 -147°	0.06
4	C2-C3-C4-C5 111°; C4-C5-C6-O7 -143°; C5-C6-O7-C8 83°; C6-O7-C8-C9 -7°; C5-C6-O10-C11 -149°	0.08
5	C2-C3-C4-C5 -127°; C4-C5-C6-O7 -131°; C5-C6-O7-C8 171°; C6-O7-C8-C9 -180°; C5-C6-O10-C11 -106°	0.28

### O=C(N[C@H]1COCO[C@H]1O)N[C@@H]1C[C@H](OC(F)(F)F)C1

conformer	shape	relative energy (kcal/mol)
1	O1-C2-N3-C4 17°; C2-N3-C4-C5 83°; O8-C9-O10-H28 81°; O1-C2-N11-C12 -4°; C2-N11-C12-C13 -102°; N3 on C4 axial; O10 on C9 equatorial	0.00
2	O1-C2-N3-C4 -4°; C2-N3-C4-C5 167°; O8-C9-O10-H28 113°; O1-C2-N11-C12 -168°; C2-N11-C12-C13 171°; N3 on C4 axial; O10 on C9 equatorial; hydrogen bond O10-H···O1 1.82 Å	0.33
3	O1-C2-N3-C4 -8°; C2-N3-C4-C5 114°; O8-C9-O10-H28 -62°; O1-C2-N11-C12 -13°; C2-N11-C12-C13 -95°; N3 on C4 equatorial; O10 on C9 axial	0.60
4	O1-C2-N3-C4 -11°; C2-N3-C4-C5 147°; O8-C9-O10-H28 -64°; O1-C2-N11-C12 -10°; C2-N11-C12-C13 -179°; N3 on C4 equatorial; O10 on C9 axial	0.96
5	O1-C2-N3-C4 -8°; C2-N3-C4-C5 77°; O8-C9-O10-H28 -53°; O1-C2-N11-C12 -13°; C2-N11-C12-C13 -82°; N3 on C4 axial; O10 on C9 equatorial	1.73

### O=C(N[C@H]1COCO[C@H]1O)N[C@@H]1C[C@@H](OC(F)(F)F)C1

conformer	shape	relative energy (kcal/mol)
1	O1-C2-N3-C4 -3°; C2-N3-C4-C5 167°; O8-C9-O10-H28 114°; O1-C2-N11-C12 0°; C2-N11-C12-C13 53°; N3 on C4 axial; O10 on C9 equatorial; hydrogen bond O10-H···O1 1.81 Å	0.00
2	O1-C2-N3-C4 -12°; C2-N3-C4-C5 152°; O8-C9-O10-H28 -64°; O1-C2-N11-C12 -10°; C2-N11-C12-C13 173°; N3 on C4 equatorial; O10 on C9 axial	1.00
3	O1-C2-N3-C4 14°; C2-N3-C4-C5 82°; O8-C9-O10-H28 81°; O1-C2-N11-C12 10°; C2-N11-C12-C13 -75°; N3 on C4 axial; O10 on C9 equatorial	1.42
4	O1-C2-N3-C4 -13°; C2-N3-C4-C5 -51°; O8-C9-O10-H28 130°; O1-C2-N11-C12 -6°; C2-N11-C12-C13 55°; N3 on C4 equatorial; O10 on C9 axial; hydrogen bond O10-H···O1 1.76 Å	3.17
5	O1-C2-N3-C4 9°; C2-N3-C4-C5 73°; O8-C9-O10-H28 -62°; O1-C2-N11-C12 10°; C2-N11-C12-C13 -79°; N3 on C4 equatorial; O10 on C9 axial	3.29